**Computed bonds broken and formed (gas phase, 298.15 K, bond dissociation enthalpies in kcal/mol, from a machine-learned potential, ±0.6 kcal/mol)**

NC(=O)COc1ccccc1N + hydrogen chloride (Cl) -> NC(=O)C(Cl)Oc1ccccc1N + hydrogen ([H][H])
Broken: C-H in NC(=O)COc1ccccc1N 91.7, Cl-H in hydrogen chloride (Cl) 103.0
Formed: C-Cl in NC(=O)C(Cl)Oc1ccccc1N 75.4, H-H in hydrogen ([H][H]) 104.1
ΔH = 194.7 - 179.5 = 15.2 kcal/mol